Computed enthalpies of homolysis (isolated molecules, 298.15 K, some bonds left out, machine-learned potential, ±0.6 kcal/mol)

CC(=O)NC1CCCC(C(F)(F)F)N1:

| bond | radicals formed | enthalpy of homolysis (kcal/mol) |
| --- | --- | --- |
| C-C | [CH3] (methyl radical) + O=[C]NC1CCCC(C(F)(F)F)N1 | 88.5 |
| C-H | CC(=O)N[C]1CCCC(C(F)(F)F)N1 + [H] (hydrogen atom) | 90.2 |
| C-H | CC(=O)NC1CCC[C](C(F)(F)F)N1 + [H] (hydrogen atom) | 90.7 |
| C-N | CC([NH])=O + FC(F)(F)C1CCC[CH]N1 | 92.7 |
| C-C | CC(=O)NC1CCC[CH]N1 + F[C](F)F | 94.2 |
| N-H | CC(=O)NC1CCCC(C(F)(F)F)[N]1 + [H] (hydrogen atom) | 96.1 |
| C-N | C[C]=O (acetyl radical) + [NH]C1CCCC(C(F)(F)F)N1 | 97.9 |
| C-H | [CH2]C(=O)NC1CCCC(C(F)(F)F)N1 + [H] (hydrogen atom) | 98.4 |
| C-H | CC(=O)NC1C[CH]CC(C(F)(F)F)N1 + [H] (hydrogen atom) | 98.6 |
| C-H | CC(=O)NC1[CH]CCC(C(F)(F)F)N1 + [H] (hydrogen atom) | 101.1 |
| C-H | CC(=O)NC1CC[CH]C(C(F)(F)F)N1 + [H] (hydrogen atom) | 101.1 |
| C-F | CC(=O)NC1CCCC([C](F)F)N1 + [F] (fluorine atom) | 127.7 |

CC(=O)NC1CCCC(C(N)=O)N1:

| bond | radicals formed | enthalpy of homolysis (kcal/mol) |
| --- | --- | --- |
| C-C | CC(=O)NC1CCC[CH]N1 + N[C]=O | 83.7 |
| C-H | CC(=O)NC1CCC[C](C(N)=O)N1 + [H] (hydrogen atom) | 84.2 |
| C-H | CC(=O)N[C]1CCCC(C(N)=O)N1 + [H] (hydrogen atom) | 88.8 |
| C-C | [CH3] (methyl radical) + NC(=O)C1CCCC(N[C]=O)N1 | 90.0 |
| C-N | CC([NH])=O + NC(=O)C1CCC[CH]N1 | 94.1 |
| N-H | CC(=O)NC1CCCC(C(N)=O)[N]1 + [H] (hydrogen atom) | 96.1 |
| C-H | [CH2]C(=O)NC1CCCC(C(N)=O)N1 + [H] (hydrogen atom) | 98.5 |
| C-N | C[C]=O (acetyl radical) + [NH]C1CCCC(C(N)=O)N1 | 98.6 |
| C-H | CC(=O)NC1C[CH]CC(C(N)=O)N1 + [H] (hydrogen atom) | 99.5 |
| C-H | CC(=O)NC1CC[CH]C(C(N)=O)N1 + [H] (hydrogen atom) | 101.1 |
| C-H | CC(=O)NC1[CH]CCC(C(N)=O)N1 + [H] (hydrogen atom) | 101.6 |
| C-N | CC(=O)NC1CCCC([C]=O)N1 + [NH2] (amino radical) | 101.8 |
| N-H | CC(=O)[N]C1CCCC(C(N)=O)N1 + [H] (hydrogen atom) | 110.1 |
| N-H | CC(=O)NC1CCCC(C([NH])=O)N1 + [H] (hydrogen atom) | 114.4 |

CC(=O)NC1CCCC(CO)N1:

| bond | radicals formed | enthalpy of homolysis (kcal/mol) |
| --- | --- | --- |
| C-C | CC(=O)NC1CCC[CH]N1 + [CH2]O | 83.3 |
| C-C | [CH3] (methyl radical) + O=[C]NC1CCCC(CO)N1 | 88.3 |
| C-H | CC(=O)N[C]1CCCC(CO)N1 + [H] (hydrogen atom) | 89.7 |
| C-H | CC(=O)NC1CCC[C](CO)N1 + [H] (hydrogen atom) | 92.3 |
| C-N | CC([NH])=O + OCC1CCC[CH]N1 | 93.4 |
| C-H | CC(=O)NC1CCCC([CH]O)N1 + [H] (hydrogen atom) | 95.1 |
| N-H | CC(=O)NC1CCCC(CO)[N]1 + [H] (hydrogen atom) | 95.5 |
| C-O | [CH2]C1CCCC(NC(C)=O)N1 + [OH] (hydroxyl radical) | 96.5 |
| C-N | C[C]=O (acetyl radical) + [NH]C1CCCC(CO)N1 | 98.0 |
| C-H | CC(=O)NC1C[CH]CC(CO)N1 + [H] (hydrogen atom) | 98.2 |
| C-H | [CH2]C(=O)NC1CCCC(CO)N1 + [H] (hydrogen atom) | 98.4 |
| C-H | CC(=O)NC1CC[CH]C(CO)N1 + [H] (hydrogen atom) | 100.3 |
| C-H | CC(=O)NC1[CH]CCC(CO)N1 + [H] (hydrogen atom) | 101.2 |
| O-H | CC(=O)NC1CCCC(C[O])N1 + [H] (hydrogen atom) | 107.8 |
| N-H | CC(=O)[N]C1CCCC(CO)N1 + [H] (hydrogen atom) | 107.9 |

CC(=O)NC1CCCC(Cl)N1:

| bond | radicals formed | enthalpy of homolysis (kcal/mol) |
| --- | --- | --- |
| C-Cl | CC(=O)NC1CCC[CH]N1 + [Cl] (chlorine atom) | 84.1 |
| C-C | [CH3] (methyl radical) + O=[C]NC1CCCC(Cl)N1 | 88.5 |
| C-N | CC([NH])=O + ClC1CCC[CH]N1 | 93.4 |
| C-H | CC(=O)N[C]1CCCC(Cl)N1 + [H] (hydrogen atom) | 94.4 |
| C-H | CC(=O)NC1CCC[C](Cl)N1 + [H] (hydrogen atom) | 95.6 |
| C-N | C[C]=O (acetyl radical) + [NH]C1CCCC(Cl)N1 | 96.8 |
| C-H | [CH2]C(=O)NC1CCCC(Cl)N1 + [H] (hydrogen atom) | 98.8 |
| C-H | CC(=O)NC1CC[CH]C(Cl)N1 + [H] (hydrogen atom) | 99.5 |
| C-H | CC(=O)NC1C[CH]CC(Cl)N1 + [H] (hydrogen atom) | 100.0 |
| N-H | CC(=O)NC1CCCC(Cl)[N]1 + [H] (hydrogen atom) | 100.2 |
| N-H | CC(=O)[N]C1CCCC(Cl)N1 + [H] (hydrogen atom) | 108.7 |